Reaction enthalpies from bond strengths (calculated, isolated molecules, 298.15 K, bond dissociation enthalpies in kJ/mol, ±2 kJ/mol)

NCc1ccc2cccc(Cl)c2c1 + hydrogen chloride, Cl → NC(Cl)c1ccc2cccc(Cl)c2c1 + hydrogen, [H][H]; broken C-H in NCc1ccc2cccc(Cl)c2c1 327.9, Cl-H in hydrogen chloride, Cl 431.1; formed C-Cl in NC(Cl)c1ccc2cccc(Cl)c2c1 281.1, H-H in hydrogen, [H][H] 435.4; ΔH 759.0 - 716.5 = 42.5 kJ/mol

NCc1ccc2cccc(N)c2c1 + ammonia, N → NCN + 1-aminonaphthalene, Nc1cccc2ccccc12; broken C-C in NCc1ccc2cccc(N)c2c1 400.6, N-H in ammonia, N 448.6; formed C-N in NCN 342.5, C-H in 1-aminonaphthalene, Nc1cccc2ccccc12 471.8; ΔH 849.2 - 814.3 = 34.9 kJ/mol

NCc1ccc2cccc(S)c2c1 + water, O → NCO + 1-mercaptonaphthalene, Sc1cccc2ccccc12; broken C-C in NCc1ccc2cccc(S)c2c1 400.4, O-H in water, O 496.4; formed C-O in NCO 386.6, C-H in 1-mercaptonaphthalene, Sc1cccc2ccccc12 471.1; ΔH 896.8 - 857.7 = 39.1 kJ/mol